Geometry (calculated, gas phase, Å, at the energy minimum)

34
C11H20N2O
H 0.958 4.296 -0.727
H -1.897 -2.953 -0.750
H 1.610 -3.204 0.557
C -0.127 1.443 0.614
H 1.329 0.850 1.941
C 0.790 3.634 0.121
H -0.168 0.920 2.606
C 0.190 -2.093 -0.657
C -1.287 2.438 0.664
H -1.955 2.244 1.504
H 1.959 -3.423 -1.170
H -0.534 4.142 1.771
C 1.166 -3.278 -0.437
H 1.871 1.740 -0.222
O -0.652 -2.287 -2.913
C 0.137 -1.803 -2.139
H -1.203 4.570 0.207
H 0.931 -1.112 -2.478
N 0.461 1.371 1.954
H -0.940 0.226 -0.950
N 0.528 -0.869 0.029
C -0.618 3.819 0.736
H -1.873 2.340 -0.253
H 1.553 3.856 0.863
C -0.967 -3.013 -0.190
H 0.541 2.035 -1.332
C 0.869 2.160 -0.298
H -0.223 -4.635 -1.450
H -1.421 -0.281 0.666
H 0.813 -1.095 0.974
H -0.059 -5.031 0.272
C -0.051 -4.227 -0.457
H -1.156 -2.871 0.874
C -0.573 0.089 0.071

Structure: NC1(CNC2(C=O)CCC2)CCCC1

22
C7H11F3O
C 0.253 0.596 0.533
H 1.239 0.542 0.067
H 0.042 1.638 0.757
H -1.595 2.045 -1.997
F 2.314 0.416 2.555
H 0.174 -1.994 -0.395
H 0.144 2.210 -1.780
C -0.545 0.157 -1.867
H 0.440 -0.243 -2.124
C -0.691 -1.505 0.064
H -1.583 -2.092 -0.138
F 1.541 -1.425 3.368
C -0.787 -0.057 -0.383
C 1.590 -0.675 2.268
F 2.258 -1.368 1.339
H -1.276 -0.423 -2.435
H -1.779 0.318 -0.117
C 0.205 -0.278 1.793
C -0.629 1.622 -2.273
H -0.505 1.743 -3.347
O -0.531 -1.445 1.480
H -0.279 0.220 2.634

Structure: CC[C@H]1CO[C@@H](C(F)(F)F)C1

22
C7H14O
H 1.133 2.091 -1.768
H 1.199 -1.000 1.683
H -0.848 -0.422 3.010
C 1.989 0.123 -1.795
H -2.651 -0.149 -1.414
H 1.292 1.366 -0.185
C 0.253 -1.519 1.523
H 1.744 -0.100 -2.834
H 0.188 -1.773 0.465
H -0.772 0.488 -2.306
C -1.241 0.476 -0.285
H -1.797 1.284 1.571
H 3.016 0.486 -1.763
C -0.402 0.692 -1.303
C -0.922 -0.649 1.946
C -0.985 0.672 1.174
H 0.279 -2.448 2.091
H 1.938 -0.810 -1.234
C 1.021 1.153 -1.218
H -1.858 -1.189 1.801
H -0.059 1.226 1.317
O -2.518 0.003 -0.475

Structure: CC/C=C(/O)CCC

21
C6H12ClOP
C 2.087 0.134 -1.049
C -0.386 -0.349 0.190
H -1.573 1.248 2.281
H 1.383 0.692 -1.669
C -1.837 0.212 2.497
H -2.796 0.193 3.015
O 1.627 -1.192 -0.851
H -1.085 -0.216 3.159
H 3.321 -0.478 -2.703
C 3.423 0.014 -1.742
P -1.952 -0.801 0.967
H -4.080 0.257 0.469
H -2.741 1.316 -0.013
H -3.176 -0.089 -1.006
H 0.163 -2.366 -0.144
H 2.194 0.647 -0.092
C -3.090 0.283 0.013
Cl 4.074 1.645 -2.031
H -0.118 0.697 0.084
H 4.137 -0.524 -1.127
C 0.424 -1.322 -0.247

Structure: CP(C)/C=C/OCCCl